Bonds broken and formed, computed (isolated molecules, 298.15 K, bond dissociation enthalpies in kJ/mol, ±2 kJ/mol)

O=P(O)(O)OCCl + CCl (chloromethane) -> CC(Cl)OP(=O)(O)O + Cl (hydrogen chloride); broken C-H in O=P(O)(O)OCCl 417.9, C-Cl in CCl (chloromethane) 349.7; formed C-C in CC(Cl)OP(=O)(O)O 392.8, H-Cl in Cl (hydrogen chloride) 431.1; ΔH 767.6 - 823.9 = -56.3 kJ/mol

O=Cc1nc[nH]n1 + Cl (hydrogen chloride) -> Clc1nc[nH]n1 + C=O (formaldehyde); broken C-C in O=Cc1nc[nH]n1 425.5, Cl-H in Cl (hydrogen chloride) 431.1; formed C-Cl in Clc1nc[nH]n1 419.2, C-H in C=O (formaldehyde) 368.5; ΔH 856.6 - 787.7 = 68.9 kJ/mol